Calculated bonds broken and formed (isolated molecules, 298.15 K, bond dissociation enthalpies in kJ/mol, machine-learned potential, ±2 kJ/mol)

COCNC(=O)CC=O + [H][H] (hydrogen) → CC=O (acetaldehyde) + COCNC=O: ΔH -14 kJ/mol
  broken: C-C in COCNC(=O)CC=O 337, H-H in [H][H] (hydrogen) 435
  formed: C-H in CC=O (acetaldehyde) 399, C-H in COCNC=O 387

COc1cccc(SCC2CCNC2)c1 + ClCl (chlorine) → COc1cccc(SCCl)c1 + ClC1CCNC1: ΔH -84 kJ/mol
  broken: C-C in COc1cccc(SCC2CCNC2)c1 336, Cl-Cl in ClCl (chlorine) 242
  formed: C-Cl in COc1cccc(SCCl)c1 316, C-Cl in ClC1CCNC1 346